Reaction enthalpies from bond strengths, computed (isolated molecules, 298.15 K, bond dissociation enthalpies in kJ/mol, from a machine-learned potential, ±2 kJ/mol)

CN(C=CCC(=O)O)CC(=O)O + hydrogen bromide, Br → O=C(O)CC=CBr + CNCC(=O)O: ΔH 26.0 kJ/mol
  broken: C-N in CN(C=CCC(=O)O)CC(=O)O 397.4, Br-H in hydrogen bromide, Br 364.7
  formed: C-Br in O=C(O)CC=CBr 340.1, N-H in CNCC(=O)O 396.0